## Calculated enthalpies of isomers (isolated molecules, 298.15 K)

### C10H14O2 (±0.01 eV)

isomer                   ΔH relative to the lowest isomer listed (eV)
C#CC/C(O)=C/C(=O)CC(C)C  0.000
C#CC/C(O)=C\C(=O)CC(C)C  0.371

### C14H22N2O (±0.03 eV)

isomer                                ΔH relative to the lowest isomer listed (eV)
CN(C)c1cccc(C(=O)NCC(C)(C)C)c1        0.000
CN(C)CNC(=O)c1cccc(C(C)(C)C)c1        0.099
CN(C)[C@@H](NC(=O)c1ccccc1)C(C)(C)C   0.192
c1n[nH]c2c1CCCC[C@@H]1CCOCCC[C@@H]21  1.338
CN(C)[C@@H]1CCCC[C@@H](Oc2cccnc2)C1   1.400

### C16H19ClN4O (±0.014 eV)

isomer                                                 ΔH relative to the lowest isomer listed (eV)
CC(=O)Nc1ccccc1/C=N/[C@@H]1CC[C@H](C#N)[C@@H](Cl)NC1   0.000
CC(=O)Nc1ccccc1/C=N/[C@@H]1CC[C@@H](C#N)[C@@H](Cl)NC1  0.084
CC(=O)Nc1ccccc1/C=N\[C@@H]1CC[C@@H](C#N)[C@H](Cl)NC1   0.349
CC(=O)Nc1ccccc1/C=N\[C@@H]1CC[C@@H](C#N)[C@@H](Cl)NC1  0.488